## Reaction enthalpies from bond strengths, calculated (gas phase, 298.15 K, bond dissociation enthalpies in kcal/mol, from a machine-learned potential, ±0.5 kcal/mol)

CC(=O)Nc1cccc2cccc(P(C)C)c12 + N -> CP(C)N + CC(=O)Nc1cccc2ccccc12; broken P-C in CC(=O)Nc1cccc2cccc(P(C)C)c12 80.4, N-H in N 107.2; formed P-N in CP(C)N 81.9, C-H in CC(=O)Nc1cccc2ccccc12 109.7; ΔH 187.6 - 191.6 = -4.0 kcal/mol

CCC(Br)CF + N -> CN + CC(Br)CF; broken C-C in CCC(Br)CF 88.6, N-H in N 107.2; formed C-N in CN 84.2, C-H in CC(Br)CF 100.4; ΔH 195.8 - 184.6 = 11.2 kcal/mol

CC(=O)Oc1coc(C)n1 + BrBr -> CC(=O)Oc1coc(Br)n1 + CBr; broken C-C in CC(=O)Oc1coc(C)n1 114.3, Br-Br in BrBr 46.0; formed C-Br in CC(=O)Oc1coc(Br)n1 84.4, C-Br in CBr 70.2; ΔH 160.3 - 154.6 = 5.7 kcal/mol

NNc1ccc(B(O)O)[nH]1 + CCl -> C + NNc1[nH]c(B(O)O)cc1Cl; broken H-C in NNc1ccc(B(O)O)[nH]1 119.5, C-Cl in CCl 83.6; formed H-C in C 104.7, C-Cl in NNc1[nH]c(B(O)O)cc1Cl 103.3; ΔH 203.1 - 208.0 = -4.9 kcal/mol

ClCC1C2CC12 + C -> CC1C2C(CCl)C12 + [H][H]; broken C-H in ClCC1C2CC12 99.8, C-H in C 104.7; formed C-C in CC1C2C(CCl)C12 90.2, H-H in [H][H] 104.1; ΔH 204.5 - 194.3 = 10.2 kcal/mol

CC(C)(C)c1cccc(OCC(=O)O)c1 + C -> CO + CC(C)(C)c1cccc(OCC=O)c1; broken O-C in CC(C)(C)c1cccc(OCC(=O)O)c1 108.5, C-H in C 104.7; formed O-C in CO 91.8, C-H in CC(C)(C)c1cccc(OCC=O)c1 90.0; ΔH 213.2 - 181.8 = 31.4 kcal/mol